Reaction energies (calculated, isolated molecules, 298.15 K, ±0.03 eV):

| reaction | type | ΔH (eV) |
| --- | --- | --- |
| COCC(=O)OC(C)=O + O = CC(=O)O + COCC(=O)O | hydrolysis of the C(=O)-O bond | -0.414 |
| C=Cc1ccncc1C=C + Cl = C=Cc1ccncc1C(C)Cl | addition of hydrogen chloride to the C=C bond | -0.596 |
| FC(F)n1cccn1 + O[N+](=O)[O-] = O=[N+]([O-])c1cnn(C(F)F)c1 + O | nitration of the aromatic ring with nitric acid | -1.112 |
| OC1CCCSCCC1 = O=C1CCCSCCC1 + [H][H] | loss of hydrogen from the alcohol | 0.437 |
| CS(=O)(=O)C=C=Cc1ccc(Cl)cc1 + Cl = CS(=O)(=O)C=C(Cl)Cc1ccc(Cl)cc1 | addition of hydrogen chloride to the C=C bond | -0.985 |